Conformers, calculated (isolated molecules, atoms numbered as in the SMILES, hydrogens last, ±0.4 kJ/mol)

**CC(=O)N[C@]1(NCc2ccccc2)Cc2nc3[nH]cnc3cc21**

| conformer | shape | energy above the lowest (kJ/mol) |
| --- | --- | --- |
| 1 | C1-C2-N4-C5 -178°; C2-N4-C5-N6 60°; N4-C5-N6-C7 46°; C5-N6-C7-C8 70°; N6-C7-C8-C9 -126° | 0.0 |
| 2 | C1-C2-N4-C5 179°; C2-N4-C5-N6 -64°; N4-C5-N6-C7 -44°; C5-N6-C7-C8 -67°; N6-C7-C8-C9 -64° | 5.6 |
| 3 | C1-C2-N4-C5 -180°; C2-N4-C5-N6 60°; N4-C5-N6-C7 57°; C5-N6-C7-C8 -179°; N6-C7-C8-C9 -81° | 8.4 |
| 4 | C1-C2-N4-C5 -179°; C2-N4-C5-N6 -65°; N4-C5-N6-C7 -51°; C5-N6-C7-C8 -178°; N6-C7-C8-C9 -105° | 8.9 |
| 5 | C1-C2-N4-C5 178°; C2-N4-C5-N6 -71°; N4-C5-N6-C7 169°; C5-N6-C7-C8 -175°; N6-C7-C8-C9 -74° | 12.0 |

**CC(=O)[C@H]1C=C1c1ccc(C(F)(F)F)cc1**

| conformer | shape | energy above the lowest (kJ/mol) |
| --- | --- | --- |
| 1 | C1-C2-C4-C5 -26°; C5-C6-C7-C8 -1°; C9-C10-C11-F12 -157° | 0.0 |
| 2 | C1-C2-C4-C5 -26°; C5-C6-C7-C8 0°; C9-C10-C11-F12 32° | 0.0 |
| 3 | C1-C2-C4-C5 151°; C5-C6-C7-C8 -4°; C9-C10-C11-F12 -140° | 3.3 |

**CC(=S)OCS**

| conformer | shape | energy above the lowest (kJ/mol) |
| --- | --- | --- |
| 1 | C1-C2-O4-C5 179°; C2-O4-C5-S6 -82°; O4-C5-S6-H12 81° | 0.0 |
| 2 | C1-C2-O4-C5 -177°; C2-O4-C5-S6 78°; O4-C5-S6-H12 82° | 4.3 |
| 3 | C1-C2-O4-C5 178°; C2-O4-C5-S6 -77°; O4-C5-S6-H12 -83° | 4.3 |
| 4 | C1-C2-O4-C5 -180°; C2-O4-C5-S6 -176°; O4-C5-S6-H12 -75° | 8.2 |
| 5 | C1-C2-O4-C5 -180°; C2-O4-C5-S6 180°; O4-C5-S6-H12 180° | 19.4 |